**Computed conformers (isolated molecules, atoms numbered as in the SMILES, hydrogens last, machine-learned potential, ±0.4 kJ/mol)**

O=C(Nc1cccnc1Br)N[C@H]1CCCN[C@@H]2CC[C@@H]21:

conformer: shape | ΔE (kJ/mol)
1: O1-C2-N3-C4 0°; C2-N3-C4-C5 -3°; O1-C2-N11-C12 12°; C2-N11-C12-C13 75°; hydrogen bond N11-H···N16 2.27 Å | 0.0
2: O1-C2-N3-C4 2°; C2-N3-C4-C5 -9°; O1-C2-N11-C12 8°; C2-N11-C12-C13 76° | 0.1
3: O1-C2-N3-C4 -1°; C2-N3-C4-C5 -1°; O1-C2-N11-C12 -11°; C2-N11-C12-C13 132° | 1.5
4: O1-C2-N3-C4 4°; C2-N3-C4-C5 -11°; O1-C2-N11-C12 -159°; C2-N11-C12-C13 68° | 8.2
5: O1-C2-N3-C4 -3°; C2-N3-C4-C5 -5°; O1-C2-N11-C12 9°; C2-N11-C12-C13 77° | 9.5

O=C(Nc1cccnc1F)N[C@H]1OCc2nncnc2S1:

1: O1-C2-N3-C4 -1°; C2-N3-C4-C5 0°; O1-C2-N11-C12 15°; C2-N11-C12-O13 86° | 0.0
2: O1-C2-N3-C4 -1°; C2-N3-C4-C5 -8°; O1-C2-N11-C12 156°; C2-N11-C12-O13 74°; hydrogen bond N3-H···O13 2.10 Å | 2.6
3: O1-C2-N3-C4 8°; C2-N3-C4-C5 -3°; O1-C2-N11-C12 -154°; C2-N11-C12-O13 -66°; hydrogen bond N3-H···O13 2.02 Å | 6.8
4: O1-C2-N3-C4 -1°; C2-N3-C4-C5 8°; O1-C2-N11-C12 -6°; C2-N11-C12-O13 92° | 8.9

O=C(Nc1cccnc1Oc1ccncn1)[C@H]1CCCCNC1:

1: O1-C2-N3-C4 -5°; C2-N3-C4-C5 12°; N8-C9-O10-C11 -83°; C9-O10-C11-C12 170°; O1-C2-C17-C18 -39° | 0.0
2: O1-C2-N3-C4 0°; C2-N3-C4-C5 -2°; N8-C9-O10-C11 35°; C9-O10-C11-C12 24°; O1-C2-C17-C18 -63° | 0.7
3: O1-C2-N3-C4 9°; C2-N3-C4-C5 -25°; N8-C9-O10-C11 100°; C9-O10-C11-C12 -31°; O1-C2-C17-C18 145° | 5.5
4: O1-C2-N3-C4 -1°; C2-N3-C4-C5 9°; N8-C9-O10-C11 -75°; C9-O10-C11-C12 11°; O1-C2-C17-C18 146° | 6.1
5: O1-C2-N3-C4 -10°; C2-N3-C4-C5 21°; N8-C9-O10-C11 -96°; C9-O10-C11-C12 175°; O1-C2-C17-C18 95° | 8.7

O=C(Nc1cccnn1)[C@H]1C[C@H]2NCCC[C@H]21:

1: O1-C2-N3-C4 4°; C2-N3-C4-C5 -11°; O1-C2-C10-C11 138°; hydrogen bond N3-H···N13 1.91 Å | 0.0
2: O1-C2-N3-C4 0°; C2-N3-C4-C5 -1°; O1-C2-C10-C11 -13° | 0.4
3: O1-C2-N3-C4 -3°; C2-N3-C4-C5 2°; O1-C2-C10-C11 -158° | 2.5
4: O1-C2-N3-C4 -5°; C2-N3-C4-C5 7°; O1-C2-C10-C11 0° | 12.4
5: O1-C2-N3-C4 0°; C2-N3-C4-C5 -1°; O1-C2-C10-C11 -10° | 12.5

O=C(Nc1cccnn1)[C@H]1C[C@@H]2NCCC[C@@H]21:

1: O1-C2-N3-C4 -2°; C2-N3-C4-C5 -1°; O1-C2-C10-C11 -31° | 0.0
2: O1-C2-N3-C4 0°; C2-N3-C4-C5 0°; O1-C2-C10-C11 -37° | 0.1
3: O1-C2-N3-C4 1°; C2-N3-C4-C5 0°; O1-C2-C10-C11 -47° | 0.5
4: O1-C2-N3-C4 -1°; C2-N3-C4-C5 5°; O1-C2-C10-C11 -7°; C11 on C12 axial; C10 on C17 axial | 0.9
5: O1-C2-N3-C4 3°; C2-N3-C4-C5 -2°; O1-C2-C10-C11 -81°; C11 on C12 axial; C10 on C17 axial | 2.6

O=C(Nc1cccnn1)[C@H]1CCOC1:

1: O1-C2-N3-C4 -2°; C2-N3-C4-C5 2°; O1-C2-C10-C11 109°; hydrogen bond N3-H···O13 2.10 Å | 0.0
2: O1-C2-N3-C4 0°; C2-N3-C4-C5 -1°; O1-C2-C10-C11 -46° | 4.4
3: O1-C2-N3-C4 0°; C2-N3-C4-C5 -3°; O1-C2-C10-C11 -50° | 4.6
4: O1-C2-N3-C4 -2°; C2-N3-C4-C5 3°; O1-C2-C10-C11 -30° | 4.7
5: O1-C2-N3-C4 3°; C2-N3-C4-C5 -2°; O1-C2-C10-C11 -73° | 8.3